# Computed geometry and vibrations of O=C(C1CCCCC1)C1(/C=C\c2ccccc2)CCC1, C19H24O (isolated molecules, Å, at the energy minimum)

44
C19H24O
H 0.1882 1.4674 2.9145
C 0.7691 2.5485 0.4848
H -2.0327 -1.6316 -0.3693
H -1.1395 2.4041 -3.6454
H -0.3097 -1.9350 -0.5590
C -2.2070 -2.4635 2.8476
H 3.4040 0.5044 -3.3791
H 0.0715 -1.2716 1.7957
C 1.6923 0.1596 0.1403
C -0.1385 1.9999 -3.5888
H -1.7906 -0.3646 3.1591
H -3.0346 -2.4832 3.5581
C 2.0635 0.1027 -1.1503
C 0.7252 2.1212 -4.6720
H -0.4122 -3.7343 1.1443
H -0.2146 3.0120 0.5340
C -2.0023 -1.0441 2.3305
C -0.7219 0.4115 0.7432
H -1.3134 -2.7828 3.3933
H -1.5478 -4.0581 -0.1540
H 2.6831 1.6643 -5.4294
C 0.6597 1.0339 0.7995
H 0.4008 2.6218 -5.5734
H -2.5858 -4.4498 2.0854
C 2.0052 1.5826 -4.5915
O -1.6807 1.0046 0.2934
H 1.7765 0.6879 2.7426
C 1.5580 0.8173 -2.3290
C 2.4104 0.9306 -3.4352
H 2.8858 -0.5706 -1.3693
H -3.4072 -3.1671 1.2114
H 2.2243 -0.5059 0.8132
C 1.0648 1.3661 2.2742
C -0.8668 -0.9881 1.3067
H -2.9135 -0.6857 1.8473
H 1.3498 3.5972 2.3992
C 0.2696 1.3552 -2.4271
H 2.6521 2.7058 1.5919
C -1.1343 -1.9671 0.1556
H -0.4286 1.2691 -1.6083
H 1.2522 2.8229 -0.4478
C -1.3386 -3.3844 0.6780
C 1.5812 2.7323 1.7831
C -2.4669 -3.4355 1.7020

Harmonic vibrations (cm^-1): 14, 37, 41, 62, 86, 94, 106, 133, 170, 180, 194, 223, 235, 272, 293, 314, 337, 371, 413, 429, 440, 467, 497, 512, 534, 560, 626, 680, 695, 712, 735, 762, 776, 792, 797, 802, 814, 834, 863, 866, 883, 902, 908, 926, 943, 945, 957, 966, 992, 996, 1012, 1012, 1017, 1037, 1050, 1054, 1061, 1076, 1084, 1095, 1111, 1119, 1166, 1173, 1180, 1205, 1207, 1210, 1215, 1224, 1256, 1263, 1278, 1279, 1290, 1292, 1301, 1305, 1335, 1340, 1353, 1365, 1370, 1376, 1388, 1391, 1404, 1439, 1480, 1482, 1488, 1488, 1491, 1494, 1498, 1511, 1512, 1534, 1623, 1649, 1673, 1750, 3015, 3017, 3018, 3024, 3032, 3033, 3052, 3073, 3074, 3075, 3077, 3082, 3083, 3087, 3110, 3125, 3132, 3149, 3152, 3171, 3184, 3194, 3206, 3226
Zero-point energy: 10.513 eV
Entropy at 298.15 K (vibrations below 60 cm^-1 counted as 60): 575.6 J/(mol K)
Rotational constants (GHz): 0.547, 0.211, 0.180